Computed conformers (gas phase, atoms numbered as in the SMILES, hydrogens last, ±0.004 eV)

COC(=O)C#CCc1ccc([N+](=O)[O-])cc1

| conformer | shape | energy above the lowest (eV) |
| --- | --- | --- |
| 1 | C1-O2-C3-O4 0°; C6-C7-C8-C9 0°; C10-C11-N12-O13 180° | 0.000 |
| 2 | C1-O2-C3-O4 0°; C6-C7-C8-C9 39°; C10-C11-N12-O13 1° | 0.024 |
| 3 | C1-O2-C3-O4 0°; C6-C7-C8-C9 -91°; C10-C11-N12-O13 0° | 0.038 |
| 4 | C1-O2-C3-O4 0°; C6-C7-C8-C9 90°; C10-C11-N12-O13 1° | 0.040 |
| 5 | C1-O2-C3-O4 0°; C6-C7-C8-C9 -88°; C10-C11-N12-O13 -179° | 0.042 |

COC(=O)C#CCc1cccs1

| conformer | shape | energy above the lowest (eV) |
| --- | --- | --- |
| 1 | C1-O2-C3-O4 0°; C6-C7-C8-C9 -133° | 0.000 |
| 2 | C1-O2-C3-O4 0°; C6-C7-C8-C9 -127° | 0.004 |
| 3 | C1-O2-C3-O4 0°; C6-C7-C8-C9 122° | 0.006 |
| 4 | C1-O2-C3-O4 0°; C6-C7-C8-C9 -118° | 0.008 |
| 5 | C1-O2-C3-O4 0°; C6-C7-C8-C9 -84° | 0.019 |